Reaction enthalpies from bond strengths, calculated (gas phase, 298.15 K, bond dissociation enthalpies in kcal/mol, from a machine-learned potential, ±0.5 kcal/mol):

CCC1OCCCO1 + [H][H] (hydrogen) -> CC (ethane) + C1COCOC1: ΔH -3.5 kcal/mol
  broken: C-C in CCC1OCCCO1 89.4, H-H in [H][H] (hydrogen) 104.1
  formed: C-H in CC (ethane) 101.0, C-H in C1COCOC1 96.0

CCCC1CCCCC1 + F (hydrogen fluoride) -> CCCF + C1CCCCC1 (cyclohexane): ΔH 12.1 kcal/mol
  broken: C-C in CCCC1CCCCC1 88.1, F-H in F (hydrogen fluoride) 136.3
  formed: C-F in CCCF 113.3, C-H in C1CCCCC1 (cyclohexane) 99.0